**Bonds broken and formed, calculated (isolated molecules, 298.15 K, bond dissociation enthalpies in kJ/mol, from a machine-learned potential, ±3 kJ/mol)**

C=CCC(CCc1ccccc1)=NO + Cl (hydrogen chloride) → C=CCl (vinyl chloride) + CC(CCc1ccccc1)=NO
Broken: C-C in C=CCC(CCc1ccccc1)=NO 371, Cl-H in Cl (hydrogen chloride) 431
Formed: C-Cl in C=CCl (vinyl chloride) 396, C-H in CC(CCc1ccccc1)=NO 375
ΔH = 802 - 771 = 31 kJ/mol